**Conformers (calculated, isolated molecules, atoms numbered as in the SMILES, hydrogens last, from a machine-learned potential, ±0.1 kcal/mol)**

**CN(CC[C@]12CCCCC[C@@H]1CNCC2)c1ccns1**

conformer	shape	ΔE (kcal/mol)
1	C1-N2-C3-C4 72°; N2-C3-C4-C5 170°; C3-C4-C5-C6 -64°; C1-N2-C16-C17 -169°; C4 on C5 axial; C6 on C5 equatorial; C10 on C11 equatorial	0.00
2	C1-N2-C3-C4 71°; N2-C3-C4-C5 171°; C3-C4-C5-C6 -62°; C1-N2-C16-C17 14°; C4 on C5 axial; C6 on C5 equatorial; C10 on C11 equatorial	0.05
3	C1-N2-C3-C4 -73°; N2-C3-C4-C5 177°; C3-C4-C5-C6 -60°; C1-N2-C16-C17 168°; C4 on C5 axial; C6 on C5 equatorial; C10 on C11 equatorial	0.70
4	C1-N2-C3-C4 -71°; N2-C3-C4-C5 174°; C3-C4-C5-C6 -62°; C1-N2-C16-C17 -11°; C4 on C5 axial; C6 on C5 equatorial; C10 on C11 equatorial	0.99
5	C1-N2-C3-C4 -73°; N2-C3-C4-C5 -83°; C3-C4-C5-C6 -69°; C1-N2-C16-C17 16°; C4 on C5 axial; C6 on C5 equatorial; C10 on C11 equatorial	1.45

**CN(CC[C@H]1CC[C@]1(Cl)C(=O)Oc1cccnn1)c1ccccn1**

conformer	shape	ΔE (kcal/mol)
1	C1-N2-C3-C4 -79°; N2-C3-C4-C5 177°; C3-C4-C5-C6 -175°; C7-C8-C10-O11 -125°; C8-C10-O12-C13 179°	0.00
2	C1-N2-C3-C4 -82°; N2-C3-C4-C5 -64°; C3-C4-C5-C6 173°; C7-C8-C10-O11 5°; C8-C10-O12-C13 175°	0.22
3	C1-N2-C3-C4 -129°; N2-C3-C4-C5 50°; C3-C4-C5-C6 167°; C7-C8-C10-O11 -51°; C8-C10-O12-C13 178°	0.52
4	C1-N2-C3-C4 -76°; N2-C3-C4-C5 -172°; C3-C4-C5-C6 71°; C7-C8-C10-O11 -128°; C8-C10-O12-C13 -177°	0.66
5	C1-N2-C3-C4 -80°; N2-C3-C4-C5 176°; C3-C4-C5-C6 174°; C7-C8-C10-O11 6°; C8-C10-O12-C13 180°	1.60

**CN(CCCO)[C@H]1CC[C@H](C(=O)N[C@H]2C[C@@H](O)CO2)OSC1**

conformer	shape	ΔE (kcal/mol)
1	C1-N2-C3-C4 76°; N2-C3-C4-C5 60°; C3-C4-C5-O6 -68°; C4-C5-O6-H32 45°; C1-N2-C7-C8 -64°; hydrogen bond O6-H···N2 1.97 Å	0.00
2	C1-N2-C3-C4 77°; N2-C3-C4-C5 61°; C3-C4-C5-O6 175°; C4-C5-O6-H32 67°; C1-N2-C7-C8 77°; hydrogen bond O17-H···O12 1.91 Å	1.32
3	C1-N2-C3-C4 -76°; N2-C3-C4-C5 -60°; C3-C4-C5-O6 68°; C4-C5-O6-H32 -45°; C1-N2-C7-C8 165°; hydrogen bond O6-H···N2 1.97 Å	2.90
4	C1-N2-C3-C4 -65°; N2-C3-C4-C5 -43°; C3-C4-C5-O6 -44°; C4-C5-O6-H32 73°; C1-N2-C7-C8 167°	5.66
5	C1-N2-C3-C4 77°; N2-C3-C4-C5 175°; C3-C4-C5-O6 -61°; C4-C5-O6-H32 -66°; C1-N2-C7-C8 77°	5.97

**CN(CCCO)[C@H]1CC[C@H](C(=O)N[C@@H]2C[C@H](O)CO2)OSC1**

conformer	shape	ΔE (kcal/mol)
1	C1-N2-C3-C4 -87°; N2-C3-C4-C5 -64°; C3-C4-C5-O6 65°; C4-C5-O6-H32 -31°; C1-N2-C7-C8 40°; hydrogen bond O6-H···N2 1.93 Å	0.00
2	C1-N2-C3-C4 -67°; N2-C3-C4-C5 -61°; C3-C4-C5-O6 67°; C4-C5-O6-H32 -49°; C1-N2-C7-C8 80°; hydrogen bond O6-H···N2 1.99 Å; hydrogen bond N13-H···O17 2.25 Å	1.89
3	C1-N2-C3-C4 -113°; N2-C3-C4-C5 63°; C3-C4-C5-O6 -180°; C4-C5-O6-H32 175°; C1-N2-C7-C8 41°	2.60
4	C1-N2-C3-C4 -72°; N2-C3-C4-C5 -176°; C3-C4-C5-O6 -63°; C4-C5-O6-H32 -66°; C1-N2-C7-C8 -53°; hydrogen bond N13-H···O17 2.27 Å	4.36
5	C1-N2-C3-C4 -79°; N2-C3-C4-C5 -59°; C3-C4-C5-O6 69°; C4-C5-O6-H32 -46°; C1-N2-C7-C8 35°; hydrogen bond O6-H···N2 1.97 Å	5.27

**CN(CCCO)[C@H]1CC[C@H](C(=O)N[C@@H]2C[C@@H](O)CO2)OSC1**

conformer	shape	ΔE (kcal/mol)
1	C1-N2-C3-C4 -125°; N2-C3-C4-C5 54°; C3-C4-C5-O6 -71°; C4-C5-O6-H32 42°; C1-N2-C7-C8 168°; hydrogen bond O6-H···N2 1.96 Å	0.00
2	C1-N2-C3-C4 73°; N2-C3-C4-C5 174°; C3-C4-C5-O6 177°; C4-C5-O6-H32 179°; C1-N2-C7-C8 77°	2.05
3	C1-N2-C3-C4 -79°; N2-C3-C4-C5 -63°; C3-C4-C5-O6 -62°; C4-C5-O6-H32 176°; C1-N2-C7-C8 -54°	2.12
4	C1-N2-C3-C4 -68°; N2-C3-C4-C5 -50°; C3-C4-C5-O6 93°; C4-C5-O6-H32 -170°; C1-N2-C7-C8 163°	3.05
5	C1-N2-C3-C4 -156°; N2-C3-C4-C5 -179°; C3-C4-C5-O6 69°; C4-C5-O6-H32 -71°; C1-N2-C7-C8 -47°	3.47

**CN(CCCO)[C@H]1CC[C@@H](C(=O)N[C@H]2C[C@@H](O)CO2)OSC1**

conformer	shape	ΔE (kcal/mol)
1	C1-N2-C3-C4 81°; N2-C3-C4-C5 61°; C3-C4-C5-O6 -69°; C4-C5-O6-H32 43°; C1-N2-C7-C8 69°; hydrogen bond O6-H···N2 1.96 Å	0.00
2	C1-N2-C3-C4 -132°; N2-C3-C4-C5 51°; C3-C4-C5-O6 -72°; C4-C5-O6-H32 49°; C1-N2-C7-C8 56°; hydrogen bond O6-H···N2 1.97 Å	0.17
3	C1-N2-C3-C4 65°; N2-C3-C4-C5 168°; C3-C4-C5-O6 176°; C4-C5-O6-H32 62°; C1-N2-C7-C8 -77°	0.20
4	C1-N2-C3-C4 71°; N2-C3-C4-C5 -175°; C3-C4-C5-O6 63°; C4-C5-O6-H32 68°; C1-N2-C7-C8 57°	0.89
5	C1-N2-C3-C4 -71°; N2-C3-C4-C5 -56°; C3-C4-C5-O6 -178°; C4-C5-O6-H32 60°; C1-N2-C7-C8 46°	2.79